Conformers, computed (gas phase, atoms numbered as in the SMILES, hydrogens last, machine-learned potential, ±0.004 eV)

COc1cc(S[C@]2(N(C)C)CCCCN2)c(C(C)=O)cc1C=O

conformer: shape | relative energy (eV)
1: C1-O2-C3-C4 0°; C4-C5-S6-C7 94°; C5-S6-C7-N8 -49°; S6-C7-N8-C9 -68°; C5-C16-C17-C18 -64°; S6 on C7 axial; N8 on C7 equatorial | 0.000
2: C1-O2-C3-C4 -3°; C4-C5-S6-C7 73°; C5-S6-C7-N8 160°; S6-C7-N8-C9 -70°; C5-C16-C17-C18 -138°; S6 on C7 equatorial; N8 on C7 axial | 0.031
3: C1-O2-C3-C4 0°; C4-C5-S6-C7 -60°; C5-S6-C7-N8 74°; S6-C7-N8-C9 -166°; C5-C16-C17-C18 42°; S6 on C7 axial; N8 on C7 equatorial | 0.064
4: C1-O2-C3-C4 -1°; C4-C5-S6-C7 80°; C5-S6-C7-N8 -175°; S6-C7-N8-C9 62°; C5-C16-C17-C18 -145°; S6 on C7 equatorial; N8 on C7 axial | 0.137
5: C1-O2-C3-C4 -2°; C4-C5-S6-C7 -76°; C5-S6-C7-N8 -77°; S6-C7-N8-C9 -46°; C5-C16-C17-C18 52° | 0.225

C#CCCCC(C)C

1: C2-C3-C4-C5 65°; C3-C4-C5-C6 -175°; C4-C5-C6-C7 -61° | 0.000
2: C2-C3-C4-C5 57°; C3-C4-C5-C6 57°; C4-C5-C6-C7 -179° | 0.000
3: C2-C3-C4-C5 -64°; C3-C4-C5-C6 -176°; C4-C5-C6-C7 -64° | 0.002
4: C2-C3-C4-C5 180°; C3-C4-C5-C6 175°; C4-C5-C6-C7 -175° | 0.003
5: C2-C3-C4-C5 -175°; C3-C4-C5-C6 -60°; C4-C5-C6-C7 180° | 0.018

Fc1ccn(/C=N/c2nc(/C=C/N3CCCCCCC3)n[nH]2)n1

1: C4-N5-C6-N7 1°; C6-N7-C8-N9 2°; N9-C10-C11-C12 0°; C11-C12-N13-C14 5° | 0.000
2: C4-N5-C6-N7 0°; C6-N7-C8-N9 0°; N9-C10-C11-C12 177°; C11-C12-N13-C14 3° | 0.009
3: C4-N5-C6-N7 0°; C6-N7-C8-N9 0°; N9-C10-C11-C12 -178°; C11-C12-N13-C14 2° | 0.025
4: C4-N5-C6-N7 1°; C6-N7-C8-N9 2°; N9-C10-C11-C12 0°; C11-C12-N13-C14 0° | 0.043